Isomers, calculated (isolated molecules, 298.15 K):

C5H11NO (±0.007 eV):

isomer: relative enthalpy (eV)
- C/C=C\N(C)CO: 0.150
- C/C=C/N(C)CO: 0.000

C5H10Cl2O (±0.016 eV):

- OCCCCC(Cl)Cl: 0.199
- OCC[C@@H](Cl)CCCl: 0.000

C7H12F3NO (±0.02 eV):

- CC(=O)NC(C)(C)CC(F)(F)F: 0.037
- CC(=O)NCC(C)(C)C(F)(F)F: 0.000

C8H10O4 (±0.02 eV):

- C#CCCC(=O)[C@@H](O)C(=O)OC: 1.517
- COC(=O)[C@@H]1[C@H]2[C@@H](OC(C)=O)[C@@H]12: 1.356
- C#CCC[C@@H](C(=O)O)C(=O)OC: 0.684
- C=CCC(=O)CCC(=O)C(=O)O: 0.000

C14H26N6O4 (±0.015 eV):

- COC(=O)[C@@H]1[C@@H](NN)C[C@@H]1C(=O)N[C@@H]1C[C@]2(N)O[C@@H](CN)C[C@H]2N1: 0.536
- COC(=O)[C@@H]1[C@@H](NN)C[C@@H]1C(=O)N[C@@H]1C[C@@]2(N)O[C@@H](CN)C[C@@H]2N1: 0.509
- COC(=O)[C@@H]1[C@@H](NN)C[C@@H]1C(=O)N[C@@H]1C[C@@]2(N)O[C@H](CN)C[C@@H]2N1: 0.496
- COC(=O)[C@@H]1[C@@H](NN)C[C@@H]1C(=O)N[C@@H]1C[C@]2(N)O[C@H](CN)C[C@@H]2N1: 0.000

C6H8F2O (±0.018 eV):

- COCCC#CC(F)F: 2.075
- C=CC[C@@H]1O[C@H]1C(F)F: 1.408
- C=CCO/C=C/C(F)F: 1.255
- C=CO[C@@H](C=C)C(F)F: 1.250
- O[C@@H]1CCC=C1C(F)F: 0.138
- O=C1[C@@H](CF)CC[C@@H]1F: 0.000